**Isomers, computed (isolated molecules, 298.15 K)**

C8H14N2O3 (±0.01 eV)

{"isomer": "CC(=O)N[C@H]1COC(=O)[C@H]1N(C)C", "enthalpy_above_the_lowest_of_these_ev": 0.000}
{"isomer": "CC(=O)N[C@H]1COC(=O)[C@@H]1N(C)C", "enthalpy_above_the_lowest_of_these_ev": 0.054}

C14H16N2O2 (±0.012 eV)

{"isomer": "CO/C(CCC(C)=O)=N/Cc1ccc(C#N)cc1", "enthalpy_above_the_lowest_of_these_ev": 0.000}
{"isomer": "CO/C(CCC(C)=O)=N\\Cc1ccc(C#N)cc1", "enthalpy_above_the_lowest_of_these_ev": 0.085}

C4H8BFO3 (±0.018 eV)

{"isomer": "CC(=O)[C@H](F)CB(O)O", "enthalpy_above_the_lowest_of_these_ev": 0.000}
{"isomer": "OB(O)[C@H]1CCO[C@H]1F", "enthalpy_above_the_lowest_of_these_ev": 0.040}

C11H9N3S (±0.03 eV)

{"isomer": "c1cc(Cc2ccc3sncc3c2)n[nH]1", "enthalpy_above_the_lowest_of_these_ev": 0.000}
{"isomer": "c1cc(Cc2cnc3csnc3c2)c[nH]1", "enthalpy_above_the_lowest_of_these_ev": 0.166}
{"isomer": "CC#CNC(=S)Nc1ccc(C#N)cc1", "enthalpy_above_the_lowest_of_these_ev": 1.457}
{"isomer": "C#CNCSc1cccc2cncnc12", "enthalpy_above_the_lowest_of_these_ev": 1.776}